Computed proton affinities (gas phase, 298.15 K, machine-learned potential, ±0.02 eV)

**CC(=O)OC1CCO1**

ion formed,atom,proton affinity (eV)
CC(=[OH+])OC1CCO1,O,8.847
CC(=O)OC1CC[OH+]1,O,8.630

**CC(C)(C)C1CCO1**

ion formed,atom,proton affinity (eV)
CC(C)(C)C1CC[OH+]1,O,8.775

**CC1CCO1**

ion formed,atom,proton affinity (eV)
CC1CC[OH+]1,O,8.658

**CCC1CCO1**

ion formed,atom,proton affinity (eV)
CCC1CC[OH+]1,O,8.717

**COC(=O)C1CCO1**

ion formed,atom,proton affinity (eV)
COC(=[OH+])C1CCO1,O,8.905
COC(=O)C1CC[OH+]1,O,8.814
C[OH+]C(=O)C1CCO1,O,8.120

**COc1ccc(C2CCO2)cc1**

ion formed,atom,proton affinity (eV)
C[OH+]c1ccc(C2CCO2)cc1,O,8.213

**CP(C)C1CCO1**

ion formed,atom,proton affinity (eV)
C[PH+](C)C1CCO1,P,9.794
CP(C)C1CC[OH+]1,O,8.707

**CSC1CCO1**

ion formed,atom,proton affinity (eV)
C[SH+]C1CCO1,S,8.673

**Cc1ccc(C2CCO2)cc1**

ion formed,atom,proton affinity (eV)
Cc1ccc(C2CC[OH+]2)cc1,O,8.946

**Clc1ccc(C2CCO2)cc1**

ion formed,atom,proton affinity (eV)
Clc1ccc(C2CC[OH+]2)cc1,O,8.720

**FC(F)(F)C1CCO1**

ion formed,atom,proton affinity (eV)
FC(F)(F)C1CC[OH+]1,O,7.916

**FC(F)(F)c1ccc(C2CCO2)cc1**

ion formed,atom,proton affinity (eV)
FC(F)(F)c1ccc(C2CC[OH+]2)cc1,O,8.558